Proton affinities (calculated, gas phase, 298.15 K, ±0.5 kcal/mol)

O=C(OCCO)C(O)Cc1ccccc1:

ion formed	atom	proton affinity (kcal/mol)
OCCOC(=[OH+])C(O)Cc1ccccc1	O	207.5
O=C(OCCO)C([OH2+])Cc1ccccc1	O	201.1
O=C([OH+]CCO)C(O)Cc1ccccc1	O	191.6

CC#CN(C(=O)O)[N+](=O)[O-]:

ion formed	atom	proton affinity (kcal/mol)
CC#CN(C(O)=[OH+])[N+](=O)[O-]	O	190.6

COC(=O)C=CC(O)S:

ion formed	atom	proton affinity (kcal/mol)
COC(=[OH+])C=CC(O)S	O	203.2
COC(=O)C=CC(O)[SH2+]	S	189.6
C[OH+]C(=O)C=CC(O)S	O	181.4

CC(=O)CC(N)(C#N)CO:

ion formed	atom	proton affinity (kcal/mol)
CC(=O)CC([NH3+])(C#N)CO	N	215.9
CC(=O)CC(N)(C#[NH+])CO	N	198.8